Bond dissociation enthalpies, calculated (gas phase, 298.15 K, some bonds left out, ±2 kJ/mol):

NCc1cccc2cc(C(F)(F)F)[nH]c12

bond: radicals formed; bond dissociation enthalpy (kJ/mol)
C-N: amino radical, [NH2] + [CH2]c1cccc2cc(C(F)(F)F)[nH]c12; 318
C-H: N[CH]c1cccc2cc(C(F)(F)F)[nH]c12 + hydrogen atom, [H]; 350
N-H: NCc1cccc2c1[N]C(C(F)(F)F)=C2 + hydrogen atom, [H]; 400
C-C: [CH2]N + FC(F)(F)c1cc2ccc[c]c2[nH]1; 421
N-H: [NH]Cc1cccc2cc(C(F)(F)F)[nH]c12 + hydrogen atom, [H]; 422
C-H: NCc1[c]ccc2cc(C(F)(F)F)[nH]c12 + hydrogen atom, [H]; 473
C-H: NCc1c[c]cc2cc(C(F)(F)F)[nH]c12 + hydrogen atom, [H]; 474
C-H: NCc1cc[c]c2cc(C(F)(F)F)[nH]c12 + hydrogen atom, [H]; 475
C-C: NCc1cccc2c[c][nH]c12 + F[C](F)F; 487
C-F: NCc1cccc2cc([C](F)F)[nH]c12 + fluorine atom, [F]; 497
C-H: NCc1cccc2[c]c(C(F)(F)F)[nH]c12 + hydrogen atom, [H]; 505

NCc1cccc2cc(C(N)=O)[nH]c12

C-N: amino radical, [NH2] + [CH2]c1cccc2cc(C(N)=O)[nH]c12; 311
C-H: N[CH]c1cccc2cc(C(N)=O)[nH]c12 + hydrogen atom, [H]; 346
N-H: NCc1cccc2c1[N]C(C(N)=O)=C2 + hydrogen atom, [H]; 390
C-N: NCc1cccc2cc([C]=O)[nH]c12 + amino radical, [NH2]; 416
N-H: [NH]Cc1cccc2cc(C(N)=O)[nH]c12 + hydrogen atom, [H]; 422
C-C: NCc1cccc2c[c][nH]c12 + N[C]=O; 460
C-H: NCc1[c]ccc2cc(C(N)=O)[nH]c12 + hydrogen atom, [H]; 473
C-H: NCc1c[c]cc2cc(C(N)=O)[nH]c12 + hydrogen atom, [H]; 473
C-H: NCc1cc[c]c2cc(C(N)=O)[nH]c12 + hydrogen atom, [H]; 474
C-H: NCc1cccc2[c]c(C(N)=O)[nH]c12 + hydrogen atom, [H]; 497

NCc1cccc2cc(C3CC3)[nH]c12

C-N: amino radical, [NH2] + [CH2]c1cccc2cc(C3CC3)[nH]c12; 315
C-H: N[CH]c1cccc2cc(C3CC3)[nH]c12 + hydrogen atom, [H]; 351
N-H: NCc1cccc2c1[N]C(C1CC1)=C2 + hydrogen atom, [H]; 381
C-H: NCc1cccc2cc([C]3CC3)[nH]c12 + hydrogen atom, [H]; 400
C-C: [CH2]N + [c]1cccc2cc(C3CC3)[nH]c12; 416
N-H: [NH]Cc1cccc2cc(C3CC3)[nH]c12 + hydrogen atom, [H]; 425
C-H: NCc1cccc2cc(C3[CH]C3)[nH]c12 + hydrogen atom, [H]; 454
C-H: NCc1c[c]cc2cc(C3CC3)[nH]c12 + hydrogen atom, [H]; 472
C-H: NCc1[c]ccc2cc(C3CC3)[nH]c12 + hydrogen atom, [H]; 472
C-H: NCc1cc[c]c2cc(C3CC3)[nH]c12 + hydrogen atom, [H]; 473
C-H: NCc1cccc2[c]c(C3CC3)[nH]c12 + hydrogen atom, [H]; 500
C-C: NCc1cccc2c[c][nH]c12 + [CH]1CC1; 501

NCc1cccc2cc(CO)[nH]c12

C-N: amino radical, [NH2] + [CH2]c1cccc2cc(CO)[nH]c12; 313
C-O: [CH2]c1cc2cccc(CN)c2[nH]1 + hydroxyl radical, [OH]; 330
C-H: NCc1cccc2cc([CH]O)[nH]c12 + hydrogen atom, [H]; 346
C-H: N[CH]c1cccc2cc(CO)[nH]c12 + hydrogen atom, [H]; 349
N-H: NCc1cccc2c1[N]C(CO)=C2 + hydrogen atom, [H]; 392
C-C: [CH2]N + OCc1cc2ccc[c]c2[nH]1; 415
N-H: [NH]Cc1cccc2cc(CO)[nH]c12 + hydrogen atom, [H]; 426
O-H: NCc1cccc2cc(C[O])[nH]c12 + hydrogen atom, [H]; 441
C-C: NCc1cccc2c[c][nH]c12 + [CH2]O; 448
C-H: NCc1[c]ccc2cc(CO)[nH]c12 + hydrogen atom, [H]; 472
C-H: NCc1c[c]cc2cc(CO)[nH]c12 + hydrogen atom, [H]; 473
C-H: NCc1cc[c]c2cc(CO)[nH]c12 + hydrogen atom, [H]; 473
C-H: NCc1cccc2[c]c(CO)[nH]c12 + hydrogen atom, [H]; 501

NCc1cccc2cc(Cl)[nH]c12

C-N: amino radical, [NH2] + [CH2]c1cccc2cc(Cl)[nH]c12; 317
C-H: N[CH]c1cccc2cc(Cl)[nH]c12 + hydrogen atom, [H]; 351
N-H: NCc1cccc2c1[N]C(Cl)=C2 + hydrogen atom, [H]; 384
C-C: [CH2]N + Clc1cc2ccc[c]c2[nH]1; 419
N-H: [NH]Cc1cccc2cc(Cl)[nH]c12 + hydrogen atom, [H]; 421
C-Cl: NCc1cccc2c[c][nH]c12 + chlorine atom, [Cl]; 425
C-H: NCc1c[c]cc2cc(Cl)[nH]c12 + hydrogen atom, [H]; 473
C-H: NCc1[c]ccc2cc(Cl)[nH]c12 + hydrogen atom, [H]; 473
C-H: NCc1cc[c]c2cc(Cl)[nH]c12 + hydrogen atom, [H]; 474
C-H: NCc1cccc2[c]c(Cl)[nH]c12 + hydrogen atom, [H]; 506

NCc1cccc2cc(F)[nH]c12

C-N: amino radical, [NH2] + [CH2]c1cccc2cc(F)[nH]c12; 318
C-H: N[CH]c1cccc2cc(F)[nH]c12 + hydrogen atom, [H]; 352
N-H: NCc1cccc2c1[N]C(F)=C2 + hydrogen atom, [H]; 371
C-C: [CH2]N + Fc1cc2ccc[c]c2[nH]1; 420
N-H: [NH]Cc1cccc2cc(F)[nH]c12 + hydrogen atom, [H]; 421
C-H: NCc1c[c]cc2cc(F)[nH]c12 + hydrogen atom, [H]; 473
C-H: NCc1[c]ccc2cc(F)[nH]c12 + hydrogen atom, [H]; 473
C-H: NCc1cc[c]c2cc(F)[nH]c12 + hydrogen atom, [H]; 474
C-H: NCc1cccc2[c]c(F)[nH]c12 + hydrogen atom, [H]; 508
C-F: NCc1cccc2c[c][nH]c12 + fluorine atom, [F]; 543

NCc1cccc2cc(N)[nH]c12

C-N: amino radical, [NH2] + [CH2]c1cccc2cc(N)[nH]c12; 317
N-H: [NH]c1cc2cccc(CN)c2[nH]1 + hydrogen atom, [H]; 336
N-H: NCc1cccc2c1[N]C(N)=C2 + hydrogen atom, [H]; 354
C-H: N[CH]c1cccc2cc(N)[nH]c12 + hydrogen atom, [H]; 354
C-C: [CH2]N + Nc1cc2ccc[c]c2[nH]1; 417
N-H: [NH]Cc1cccc2cc(N)[nH]c12 + hydrogen atom, [H]; 421
C-N: NCc1cccc2c[c][nH]c12 + amino radical, [NH2]; 458
C-H: NCc1c[c]cc2cc(N)[nH]c12 + hydrogen atom, [H]; 472
C-H: NCc1cc[c]c2cc(N)[nH]c12 + hydrogen atom, [H]; 473
C-H: NCc1[c]ccc2cc(N)[nH]c12 + hydrogen atom, [H]; 473
C-H: NCc1cccc2[c]c(N)[nH]c12 + hydrogen atom, [H]; 502

NCc1cccc2cc([N+](=O)[O-])[nH]c12

C-N: amino radical, [NH2] + [CH2]c1cccc2cc([N+](=O)[O-])[nH]c12; 316
C-N: NCc1cccc2c[c][nH]c12 + O=[N+][O-]; 332
C-H: N[CH]c1cccc2cc([N+](=O)[O-])[nH]c12 + hydrogen atom, [H]; 348
N-H: NCc1cccc2c1[N]C([N+](=O)[O-])=C2 + hydrogen atom, [H]; 405
C-C: [CH2]N + O=[N+]([O-])c1cc2ccc[c]c2[nH]1; 421
N-H: [NH]Cc1cccc2cc([N+](=O)[O-])[nH]c12 + hydrogen atom, [H]; 422
C-H: NCc1[c]ccc2cc([N+](=O)[O-])[nH]c12 + hydrogen atom, [H]; 473
C-H: NCc1c[c]cc2cc([N+](=O)[O-])[nH]c12 + hydrogen atom, [H]; 474
C-H: NCc1cc[c]c2cc([N+](=O)[O-])[nH]c12 + hydrogen atom, [H]; 476
C-H: NCc1cccc2[c]c([N+](=O)[O-])[nH]c12 + hydrogen atom, [H]; 509